Reaction enthalpies from bond strengths (calculated, gas phase, 298.15 K, bond dissociation enthalpies in kcal/mol, from a machine-learned potential, ±0.7 kcal/mol)

CCC1CCC(C)C(NC(=O)Nc2noc(P(C)C)n2)C1 + Cl → CCC1CCC(CCl)C(NC(=O)Nc2noc(P(C)C)n2)C1 + [H][H]: ΔH 19.1 kcal/mol
  broken: C-H in CCC1CCC(C)C(NC(=O)Nc2noc(P(C)C)n2)C1 102.1, Cl-H in Cl 103.0
  formed: C-Cl in CCC1CCC(CCl)C(NC(=O)Nc2noc(P(C)C)n2)C1 81.9, H-H in [H][H] 104.1